## Weakest bonds (computed, gas phase, 298.15 K, ±0.5 kcal/mol)

molecule,weakest bond,bond dissociation enthalpy (kcal/mol)
CC(=O)OCN(C)[N+](=O)[O-],N-N,47.7